Calculated tautomers (isolated molecules, 298.15 K, ±2 kJ/mol)

tautomer A,tautomer B,ΔH (A to B) (kJ/mol),ΔG (A to B) (kJ/mol)
CCc1cccc(OCOC(C)=O)c1,C=C(O)OCOc1cccc(CC)c1,106,109
COCC=CC(=O)CCO,COCC=CC(O)=CCO,44,43